## Proton affinities, computed (isolated molecules, 298.15 K, ±0.02 eV)

### O=C(CO)C(O)Cl

ion formed: atom; proton affinity (eV)
OCC(=[OH+])C(O)Cl: O; 8.191
O=C(C[OH2+])C(O)Cl: O; 7.959
O=C(CO)C([OH2+])Cl: O; 7.764

### CC(CO)CCC(N)=O

CC(CO)CCC(N)=[OH+]: O; 9.710

### CSC(CN)C(=O)O

CSC(C[NH3+])C(=O)O: N; 9.660
C[SH+]C(CN)C(=O)O: S; 8.870

### CSC1CCC(C)C1

C[SH+]C1CCC(C)C1: S; 8.968

### C=CCNCOC

C=CC[NH2+]COC: N; 9.617

### CCCC=NCOC

CCCC=[NH+]COC: N; 9.796
CCCC=NC[OH+]C: O; 8.588

### BrC1CSCS1

BrC1C[SH+]CS1: S; 8.371
BrC1CSC[SH+]1: S; 8.235

### N#Cc1ccnnn1

N#Cc1ccn[nH+]n1: N; 8.555
N#Cc1cc[nH+]nn1: N; 8.423
N#Cc1ccnn[nH+]1: N; 8.332
[NH+]#Cc1ccnnn1: N; 7.620